# Conformers, calculated (isolated molecules, atoms numbered as in the SMILES, hydrogens last, machine-learned potential, ±0.1 kcal/mol)

## Fc1ccc(S)cn1

| conformer | shape | ΔE (kcal/mol) |
| --- | --- | --- |
| 1 | C4-C5-S6-H11 -177° | 0.00 |
| 2 | C4-C5-S6-H11 74° | 0.08 |

## N#Cc1ccc(C(=O)O)cn1

| conformer | shape | ΔE (kcal/mol) |
| --- | --- | --- |
| 1 | C5-C6-C7-O8 1°; C6-C7-O9-H14 -180° | 0.00 |
| 2 | C5-C6-C7-O8 179°; C6-C7-O9-H14 180° | 0.26 |
| 3 | C5-C6-C7-O8 18°; C6-C7-O9-H14 7° | 6.82 |